Conformers (computed, gas phase, atoms numbered as in the SMILES, hydrogens last, from a machine-learned potential, ±0.4 kJ/mol)

CC(=O)[C@H]1O[C@@H]1c1cccs1:

| conformer | shape | energy above the lowest (kJ/mol) |
| --- | --- | --- |
| 1 | C1-C2-C4-O5 -14°; O5-C6-C7-C8 159° | 0.0 |
| 2 | C1-C2-C4-O5 -14°; O5-C6-C7-C8 -9° | 2.1 |

CC(=O)C[C@H]1O[C@H]1C(=O)O:

| conformer | shape | energy above the lowest (kJ/mol) |
| --- | --- | --- |
| 1 | C1-C2-C4-C5 -172°; C2-C4-C5-O6 -141°; O6-C7-C8-O9 26°; C7-C8-O10-H18 -177° | 0.0 |
| 2 | C1-C2-C4-C5 170°; C2-C4-C5-O6 -137°; O6-C7-C8-O9 29°; C7-C8-O10-H18 -177° | 0.1 |
| 3 | C1-C2-C4-C5 -169°; C2-C4-C5-O6 86°; O6-C7-C8-O9 177°; C7-C8-O10-H18 -3°; hydrogen bond O10-H···O6 2.01 Å | 4.0 |
| 4 | C1-C2-C4-C5 165°; C2-C4-C5-O6 -171°; O6-C7-C8-O9 178°; C7-C8-O10-H18 -3°; hydrogen bond O10-H···O6 2.01 Å | 4.0 |
| 5 | C1-C2-C4-C5 158°; C2-C4-C5-O6 -171°; O6-C7-C8-O9 176°; C7-C8-O10-H18 -2°; hydrogen bond O10-H···O6 2.01 Å | 4.1 |

CC(=O)C[C@H]1O[C@@H]1C(F)F:

| conformer | shape | energy above the lowest (kJ/mol) |
| --- | --- | --- |
| 1 | C1-C2-C4-C5 -161°; C2-C4-C5-O6 88°; O6-C7-C8-F9 84° | 0.0 |
| 2 | C1-C2-C4-C5 176°; C2-C4-C5-O6 -165°; O6-C7-C8-F9 79° | 1.0 |
| 3 | C1-C2-C4-C5 100°; C2-C4-C5-O6 -32°; O6-C7-C8-F9 -52° | 1.6 |
| 4 | C1-C2-C4-C5 -176°; C2-C4-C5-O6 -162°; O6-C7-C8-F9 -174° | 4.3 |

CC(=O)C[C@H]1O[C@@H]1C(N)=O:

| conformer | shape | energy above the lowest (kJ/mol) |
| --- | --- | --- |
| 1 | C1-C2-C4-C5 -165°; C2-C4-C5-O6 86°; O6-C7-C8-N9 -8°; C7-C8-N9-H18 10° | 0.0 |
| 2 | C1-C2-C4-C5 -92°; C2-C4-C5-O6 75°; O6-C7-C8-N9 -9°; C7-C8-N9-H18 12° | 1.7 |
| 3 | C1-C2-C4-C5 68°; C2-C4-C5-O6 -161°; O6-C7-C8-N9 -4°; C7-C8-N9-H18 10° | 3.3 |
| 4 | C1-C2-C4-C5 172°; C2-C4-C5-O6 -171°; O6-C7-C8-N9 -12°; C7-C8-N9-H18 176° | 3.3 |

CC(=O)C[C@H]1O[C@H]1[C@H]1CO1:

| conformer | shape | energy above the lowest (kJ/mol) |
| --- | --- | --- |
| 1 | C1-C2-C4-C5 168°; C2-C4-C5-O6 -131°; O6-C7-C8-C9 -32° | 0.0 |
| 2 | C1-C2-C4-C5 -163°; C2-C4-C5-O6 90°; O6-C7-C8-C9 -33° | 5.6 |

CC(=O)C[C@H]1O[C@H]1[C@@H]1CO1:

| conformer | shape | energy above the lowest (kJ/mol) |
| --- | --- | --- |
| 1 | C1-C2-C4-C5 166°; C2-C4-C5-O6 -144°; O6-C7-C8-C9 150° | 0.0 |
| 2 | C1-C2-C4-C5 -171°; C2-C4-C5-O6 -154°; O6-C7-C8-C9 -4° | 7.9 |
| 3 | C1-C2-C4-C5 -86°; C2-C4-C5-O6 77°; O6-C7-C8-C9 -114° | 8.2 |
| 4 | C1-C2-C4-C5 175°; C2-C4-C5-O6 -166°; O6-C7-C8-C9 -110° | 9.9 |
| 5 | C1-C2-C4-C5 70°; C2-C4-C5-O6 12°; O6-C7-C8-C9 -114° | 11.1 |